Bonds broken and formed, calculated (isolated molecules, 298.15 K, bond dissociation enthalpies in kcal/mol, machine-learned potential, ±0.6 kcal/mol)

Cc1cccc(C(=O)OCCO)c1 + CCl -> CO + Cc1cccc(C(=O)OCCCl)c1
Broken: O-C in Cc1cccc(C(=O)OCCO)c1 95.7, C-Cl in CCl 83.6
Formed: O-C in CO 91.8, C-Cl in Cc1cccc(C(=O)OCCCl)c1 84.5
ΔH = 179.3 - 176.3 = 3.0 kcal/mol

CCC1CCC(CN)CC1CO + O -> NO + CCC1CCC(C)CC1CO
Broken: N-C in CCC1CCC(CN)CC1CO 85.7, O-H in O 118.6
Formed: N-O in NO 63.6, C-H in CCC1CCC(C)CC1CO 102.0
ΔH = 204.3 - 165.6 = 38.7 kcal/mol